## Effects of one substituent (computed, gas phase, 298.15 K, ±0.5 kcal/mol)

### Bond dissociation enthalpy

substituent: molecule | product | bond dissociation enthalpy (kcal/mol)
- trimethylsilyl: CCC(=O)C(O)[Si](C)(C)C | CCC(=O)C([O])[Si](C)(C)C + [H] | 95.8
- trifluoromethoxy: CCC(=O)C(O)OC(F)(F)F | CCC(=O)C([O])OC(F)(F)F + [H] | 105.1
- 4-aminophenyl: CCC(=O)C(O)c1ccc(N)cc1 | CCC(=O)C([O])c1ccc(N)cc1 + [H] | 106.0
- mercapto: CCC(=O)C(O)S | CCC(=O)C([O])S + [H] | 106.1
- isopropenyl: C=C(C)C(O)C(=O)CC | C=C(C)C([O])C(=O)CC + [H] | 107.2
- allyl: C=CCC(O)C(=O)CC | C=CCC([O])C(=O)CC + [H] | 107.3
- H: CCC(=O)CO | CCC(=O)C[O] + [H] | 107.6

- methylthio: CSc1ccc2ccccc2c1 | CSc1ccc2cc[c]cc2c1 + [H] | 111.4
- dimethylamino: CN(C)c1ccc2ccccc2c1 | CN(C)c1ccc2cc[c]cc2c1 + [H] | 112.5
- amino: Nc1ccc2ccccc2c1 | Nc1ccc2cc[c]cc2c1 + [H] | 112.5
- cyclopropyl: c1ccc2cc(C3CC3)ccc2c1 | [c]1ccc2ccc(C3CC3)cc2c1 + [H] | 112.6
- methoxy: COc1ccc2ccccc2c1 | COc1ccc2cc[c]cc2c1 + [H] | 112.6
- benzyl: c1ccc(Cc2ccc3ccccc3c2)cc1 | [c]1ccc2ccc(Cc3ccccc3)cc2c1 + [H] | 112.7
- hydroxy: Oc1ccc2ccccc2c1 | Oc1ccc2cc[c]cc2c1 + [H] | 112.7
- isopropyl: CC(C)c1ccc2ccccc2c1 | CC(C)c1ccc2cc[c]cc2c1 + [H] | 112.7
- methyl: Cc1ccc2ccccc2c1 | Cc1ccc2cc[c]cc2c1 + [H] | 112.7
- tert-butyl: CC(C)(C)c1ccc2ccccc2c1 | CC(C)(C)c1ccc2cc[c]cc2c1 + [H] | 112.7
- ethyl: CCc1ccc2ccccc2c1 | CCc1ccc2cc[c]cc2c1 + [H] | 112.7
- acetamido: CC(=O)Nc1ccc2ccccc2c1 | CC(=O)Nc1ccc2cc[c]cc2c1 + [H] | 112.7
- aminomethyl: NCc1ccc2ccccc2c1 | NCc1ccc2cc[c]cc2c1 + [H] | 112.7
- mercapto: Sc1ccc2ccccc2c1 | Sc1ccc2cc[c]cc2c1 + [H] | 112.7
- phenyl: c1ccc(-c2ccc3ccccc3c2)cc1 | [c]1ccc2ccc(-c3ccccc3)cc2c1 + [H] | 112.7
- H: c1ccc2ccccc2c1 (naphthalene) | [c]1ccc2ccccc2c1 + [H] | 112.8
- vinyl: C=Cc1ccc2ccccc2c1 | C=Cc1ccc2cc[c]cc2c1 + [H] | 112.8
- hydroxymethyl: OCc1ccc2ccccc2c1 | OCc1ccc2cc[c]cc2c1 + [H] | 112.8
- fluoro: Fc1ccc2ccccc2c1 | Fc1ccc2cc[c]cc2c1 + [H] | 112.8
- acetoxy: CC(=O)Oc1ccc2ccccc2c1 | CC(=O)Oc1ccc2cc[c]cc2c1 + [H] | 112.9
- ethynyl: C#Cc1ccc2ccccc2c1 | C#Cc1ccc2cc[c]cc2c1 + [H] | 112.9
- chloro: Clc1ccc2ccccc2c1 | Clc1ccc2cc[c]cc2c1 + [H] | 112.9
- bromo: Brc1ccc2ccccc2c1 | Brc1ccc2cc[c]cc2c1 + [H] | 112.9
- methoxycarbonyl: COC(=O)c1ccc2ccccc2c1 | COC(=O)c1ccc2cc[c]cc2c1 + [H] | 112.9
- carbamoyl: NC(=O)c1ccc2ccccc2c1 | NC(=O)c1ccc2cc[c]cc2c1 + [H] | 112.9
- acetyl: CC(=O)c1ccc2ccccc2c1 | CC(=O)c1ccc2cc[c]cc2c1 + [H] | 113.0
- formyl: O=Cc1ccc2ccccc2c1 | O=Cc1ccc2cc[c]cc2c1 + [H] | 113.0
- carboxy: O=C(O)c1ccc2ccccc2c1 | O=C(O)c1ccc2cc[c]cc2c1 + [H] | 113.0
- methylsulfonyl: CS(=O)(=O)c1ccc2ccccc2c1 | CS(=O)(=O)c1ccc2cc[c]cc2c1 + [H] | 113.0
- trifluoromethyl: FC(F)(F)c1ccc2ccccc2c1 | FC(F)(F)c1ccc2cc[c]cc2c1 + [H] | 113.1
- cyano: N#Cc1ccc2ccccc2c1 | N#Cc1ccc2cc[c]cc2c1 + [H] | 113.1
- nitro: O=[N+]([O-])c1ccc2ccccc2c1 | O=[N+]([O-])c1ccc2cc[c]cc2c1 + [H] | 113.2

### Deprotonation enthalpy

substituent: molecule | product | deprotonation enthalpy (kcal/mol)
- acetyl: CC(=O)CC(=O)OCOc1ccccc1 | CC(=O)[CH-]C(=O)OCOc1ccccc1 | 335.4
- bromo: O=C(CBr)OCOc1ccccc1 | O=C([CH-]Br)OCOc1ccccc1 | 350.8
- mercapto: O=C(CS)OCOc1ccccc1 | O=C([CH-]S)OCOc1ccccc1 | 351.2
- isopropyl: CC(C)CC(=O)OCOc1ccccc1 | CC(C)[CH-]C(=O)OCOc1ccccc1 | 360.9
- H: CC(=O)OCOc1ccccc1 | [CH2-]C(=O)OCOc1ccccc1 | 361.7
- amino: NCC(=O)OCOc1ccccc1 | N[CH-]C(=O)OCOc1ccccc1 | 362.5